## Computed electron affinities of radicals (gas phase, 298.15 K, machine-learned potential, ±1.9 kJ/mol)

| radical | anion | electron affinity (kJ/mol) |
| --- | --- | --- |
| [O]c1cnc(S)cn1 | [O-]c1cnc(S)cn1 | 288.9 |
| Oc1cnc([S])cn1 | Oc1cnc([S-])cn1 | 258.1 |
| [SiH3]c1cc([S])on1 | [SiH3]c1cc([S-])on1 | 286.0 |